A distorted molecule: computed positions (pm) and forces (nN, ±0.014); atoms in the order of the SMILES, hydrogens last

# Fc1ccc(-c2ccc(C3CC3)[nH]2)cc1

Energy above the relaxed shape: 487 zJ

atom x y z Fx Fy Fz
F1 322.0 -6.0 492.4 -0.154 0.571 -2.417
C2 246.2 17.3 377.0 9.288 -5.848 0.504
C3 294.1 -32.2 249.2 1.933 1.316 6.486
C4 212.1 -17.4 148.3 -0.515 0.989 -5.665
C5 85.1 46.5 161.4 1.744 -4.887 -12.044
C6 -3.5 51.5 39.1 -0.159 3.306 1.335
C7 -102.9 146.3 14.4 -1.166 3.286 3.917
C8 -158.5 123.6 -112.1 -1.099 0.882 -1.680
C9 -85.0 19.1 -162.9 -2.141 -0.851 -3.011
C10 -97.2 -49.0 -289.1 4.765 -0.545 -3.675
C11 -219.3 -62.5 -363.8 -8.406 7.764 -4.194
C12 -167.0 -178.5 -315.9 -2.556 -4.172 13.323
N13 7.9 -22.3 -77.5 -0.797 4.341 5.201
C14 42.8 76.5 276.2 -5.193 3.709 12.710
C15 127.8 56.3 395.8 -11.176 6.037 -0.405
H16 395.3 -66.2 248.1 0.472 -0.570 -0.632
H17 253.0 -37.2 47.1 -0.911 -0.170 1.020
H18 -137.1 235.3 84.0 1.560 -3.504 -2.175
H19 -239.8 181.2 -167.7 2.285 -1.656 1.636
H20 -9.2 -49.2 -355.6 -0.286 1.047 0.847
H21 -311.4 -16.0 -317.0 1.811 -1.311 -0.743
H22 -225.5 -49.1 -472.3 0.689 0.335 0.626
H23 -132.3 -254.7 -367.9 3.084 -4.556 -4.167
H24 -210.4 -219.4 -212.2 0.875 1.185 -3.900
H25 65.3 -97.7 -73.6 2.467 -4.317 -1.381
H26 -62.9 119.3 293.7 2.967 -1.266 -0.544
H27 90.1 96.4 491.7 0.616 -1.114 -0.969